## Vibrations of NNCNc1c(C(N)(F)F)ccc(C(N)=O)c1Br, C9H12BrF2N5O, computed (isolated molecules, harmonic)

Frequencies (harmonic, cm-1): 33, 43, 46, 59, 68, 104, 114, 145, 166, 177, 196, 232, 252, 268, 284, 297, 322, 342, 378, 385, 415, 442, 460, 491, 506, 520, 550, 595, 605, 620, 636, 667, 714, 764, 783, 805, 824, 827, 858, 868, 899, 976, 983, 1000, 1016, 1054, 1078, 1113, 1135, 1164, 1172, 1208, 1223, 1257, 1274, 1287, 1315, 1329, 1384, 1385, 1406, 1448, 1477, 1491, 1516, 1536, 1601, 1632, 1649, 1651, 1668, 1756, 3065, 3132, 3212, 3229, 3465, 3484, 3522, 3545, 3588, 3592, 3623, 3726
Zero-point energy: 599 kJ/mol
Entropy at 298.15 K (vibrations below 60 cm^-1 counted as 60): 578.5 J/(mol K)
Rotational constants (GHz): 0.398, 0.283, 0.177